Reaction thermochemistry (computed, isolated molecules, 298.15 K, ±0.6 kcal/mol)

reaction                                                                          type                                ΔH (kcal/mol)  ΔG (kcal/mol)
CC(Br)CCS(C)=O + hydrogen chloride (Cl) ⇌ CC(Cl)CCS(C)=O + hydrogen bromide (Br)  exchange of bromine for chlorine    2.1            1.7
CC(Br)CCS(C)=O ⇌ C=CCCS(C)=O + hydrogen bromide (Br)                              loss of hydrogen bromide            20.6           9.2
CC(Br)CCS(C)=O ⇌ CC=CCS(C)=O + hydrogen bromide (Br)                              loss of hydrogen bromide            17.8           6.3
CC(Br)CCS(C)=O + chlorine (ClCl) ⇌ CC(Br)CC(Cl)S(C)=O + hydrogen chloride (Cl)    chlorination of a saturated carbon  -28.2          -27.6
CC(Br)CCS(C)=O + methane (C) ⇌ bromoethane (CCBr) + CCCS(C)=O                     exchange of groups with methane     6.3            3.4
CC(Br)CCS(C)=O + ammonia (N) ⇌ CC(N)CCS(C)=O + hydrogen bromide (Br)              exchange of bromine for amino       5.8            5.9
CC(Br)CCS(C)=O + methane (C) ⇌ CC(C)Br + CCS(C)=O                                 exchange of groups with methane     3.3            0.8
CC(Br)CCS(C)=O + chlorine (ClCl) ⇌ CC(Br)C(Cl)CS(C)=O + hydrogen chloride (Cl)    chlorination of a saturated carbon  -27.9          -27.3